Bond strengths, computed (gas phase, 298.15 K, ±0.5 kcal/mol):

**COC(=O)C=CCC#N**

bond: radicals formed; bond dissociation enthalpy (kcal/mol)
- C-O: [CH3] (methyl radical) + N#CCC=CC([O])=O; 88.9
- C-O: C[O] (methoxy radical) + N#CCC=C[C]=O; 100.8
- C-C: CO[C]=O + [CH]=CCC#N; 106.7
- C-C: [CH]=CC(=O)OC + [CH2]C#N; 95.3
- C-C: [CH2]C=CC(=O)OC + [C]#N; 103.1
- C-H: [CH2]OC(=O)C=CCC#N + [H] (hydrogen atom); 99.2
- C-H: COC(=O)[C]=CCC#N + [H] (hydrogen atom); 113.6
- C-H: COC(=O)C=[C]CC#N + [H] (hydrogen atom); 111.3
- C-H: COC(=O)C=C[CH]C#N + [H] (hydrogen atom); 80.8

**COC(=O)C=CCC(=O)O**

- C-O: [CH3] (methyl radical) + [O]C(=O)C=CCC(=O)O; 88.1
- C-O: C[O] (methoxy radical) + O=[C]C=CCC(=O)O; 99.8
- C-C: CO[C]=O + [CH]=CCC(=O)O; 105.8
- C-C: [CH]=CC(=O)OC + [CH2]C(=O)O; 98.1
- C-C: [CH2]C=CC(=O)OC + O=[C]O; 75.1
- C-O: COC(=O)C=CC[C]=O + [OH] (hydroxyl radical); 109.3
- C-H: [CH2]OC(=O)C=CCC(=O)O + [H] (hydrogen atom); 99.9
- C-H: COC(=O)[C]=CCC(=O)O + [H] (hydrogen atom); 112.1
- C-H: COC(=O)C=[C]CC(=O)O + [H] (hydrogen atom); 108.4
- C-H: COC(=O)C=C[CH]C(=O)O + [H] (hydrogen atom); 81.6
- O-H: COC(=O)C=CCC([O])=O + [H] (hydrogen atom); 110.2